**Enthalpies of isomers of C12H13FN4O3, calculated (isolated molecules, 298.15 K, machine-learned potential, ±1.3 kJ/mol)**

{"isomer": "C=C(/C=N/O)CN(C)c1cc(F)nc(C(=C)C(=O)O)n1", "enthalpy_above_the_lowest_of_these_kj_per_mol": 0.0}
{"isomer": "C=C(/C=N\\O)CN(C)c1cc(F)nc(C(=C)C(=O)O)n1", "enthalpy_above_the_lowest_of_these_kj_per_mol": 14.5}